Computed bonds broken and formed (gas phase, 298.15 K, bond dissociation enthalpies in kJ/mol, ±2 kJ/mol):

CCCC(=O)N(C)C + BrBr → CCCC(=O)N(C)CBr + Br: ΔH -60.0 kJ/mol
  broken: C-H in CCCC(=O)N(C)C 389.5, Br-Br in BrBr 192.5
  formed: C-Br in CCCC(=O)N(C)CBr 277.3, H-Br in Br 364.7